Conformers of CS(=O)(=O)[SiH2]C[N+](=O)[O-] (calculated, isolated molecules, atoms numbered as in the SMILES, hydrogens last, machine-learned potential, ±0.1 kcal/mol):

| conformer | shape | ΔE (kcal/mol) |
| --- | --- | --- |
| 1 | C1-S2-Si5-C6 88°; S2-Si5-C6-N7 -82°; Si5-C6-N7-O8 -152° | 0.00 |
| 2 | C1-S2-Si5-C6 -179°; S2-Si5-C6-N7 -179°; Si5-C6-N7-O8 179° | 0.11 |
| 3 | C1-S2-Si5-C6 -48°; S2-Si5-C6-N7 -48°; Si5-C6-N7-O8 -79° | 3.30 |
| 4 | C1-S2-Si5-C6 -168°; S2-Si5-C6-N7 74°; Si5-C6-N7-O8 -137° | 3.50 |